Conformers, calculated (gas phase, atoms numbered as in the SMILES, hydrogens last, from a machine-learned potential, ±0.4 kJ/mol)

CC(C)[C@H](F)CCCl

| conformer | shape | energy above the lowest (kJ/mol) |
| --- | --- | --- |
| 1 | C1-C2-C4-F5 -179°; C2-C4-C6-C7 177°; C4-C6-C7-Cl8 67° | 0.00 |
| 2 | C1-C2-C4-F5 64°; C2-C4-C6-C7 -177°; C4-C6-C7-Cl8 67° | 1.25 |
| 3 | C1-C2-C4-F5 -180°; C2-C4-C6-C7 175°; C4-C6-C7-Cl8 177° | 2.58 |
| 4 | C1-C2-C4-F5 -170°; C2-C4-C6-C7 -177°; C4-C6-C7-Cl8 179° | 3.91 |
| 5 | C1-C2-C4-F5 178°; C2-C4-C6-C7 56°; C4-C6-C7-Cl8 177° | 4.17 |

CC(C)[C@H](F)CF

| conformer | shape | energy above the lowest (kJ/mol) |
| --- | --- | --- |
| 1 | C1-C2-C4-F5 179°; C2-C4-C6-F7 48° | 0.00 |
| 2 | C1-C2-C4-F5 -168°; C2-C4-C6-F7 -168° | 4.14 |
| 3 | C1-C2-C4-F5 -69°; C2-C4-C6-F7 58° | 7.65 |